Electron affinities of radicals (calculated, gas phase, 298.15 K, ±0.5 kcal/mol)

| radical | anion | electron affinity (kcal/mol) |
| --- | --- | --- |
| C=NOC(=O)[CH]c1ccncc1 | C=NOC(=O)[CH-]c1ccncc1 | 59.8 |
| [CH2]C(=O)OC[SiH2]C#CC | [CH2-]C(=O)OC[SiH2]C#CC | 42.4 |
| N#CCC1OC1CC[O] | N#CCC1OC1CC[O-] | 60.5 |
| [C]#CCC(F)CC1CCC1 | [C-]#CCC(F)CC1CCC1 | 73.1 |
| CCC1[CH]C(=O)N(C(C)=O)C1 | CCC1[CH-]C(=O)N(C(C)=O)C1 | 49.3 |
| [CH2]C(=O)N1CC(CC)CC1=O | [CH2-]C(=O)N1CC(CC)CC1=O | 45.3 |
| CN(C[NH])C(=O)C[N+](=O)[O-] | CN(C[NH-])C(=O)C[N+](=O)[O-] | 49.7 |
| O=C([CH]Cl)NO | O=C([CH-]Cl)NO | 51.2 |
| O=C(CCl)[N]O | O=C(CCl)[N-]O | 63.5 |
| [O]NC(=O)CCl | O=C(CCl)N[O-] | 46.1 |
| C[Si](C)(C)C([O])CC(=O)Cc1ccc(Cl)cc1 | C[Si](C)(C)C([O-])CC(=O)Cc1ccc(Cl)cc1 | 55.1 |
| C[Si](C)(C)C(O)[CH]C(=O)Cc1ccc(Cl)cc1 | C[Si](C)(C)C(O)[CH-]C(=O)Cc1ccc(Cl)cc1 | 56.9 |
| C[Si](C)(C)C(O)CC(=O)[CH]c1ccc(Cl)cc1 | C[Si](C)(C)C(O)CC(=O)[CH-]c1ccc(Cl)cc1 | 62.6 |
| N#CC1=C[N]c2cc(F)ccc21 | N#Cc1c[n-]c2cc(F)ccc12 | 77.7 |